# Vibrations of CC(=O)C[C@@H]1CCC=C1Cc1ccccc1, C15H18O, calculated (isolated molecules, harmonic)

Harmonic vibrations (cm^-1): 32, 59, 73, 86, 97, 111, 161, 173, 201, 246, 271, 283, 312, 359, 381, 412, 466, 474, 531, 564, 600, 629, 650, 702, 718, 754, 776, 801, 840, 845, 860, 866, 894, 918, 941, 959, 970, 978, 993, 1006, 1018, 1027, 1050, 1062, 1080, 1100, 1118, 1161, 1171, 1189, 1199, 1208, 1212, 1220, 1225, 1254, 1280, 1304, 1320, 1334, 1345, 1347, 1372, 1383, 1393, 1409, 1453, 1471, 1472, 1484, 1488, 1489, 1506, 1531, 1630, 1651, 1688, 1769, 3008, 3018, 3024, 3030, 3036, 3037, 3070, 3080, 3082, 3101, 3109, 3158, 3171, 3175, 3180, 3185, 3193, 3205
Zero-point energy: 183.4 kcal/mol
Entropy at 298.15 K (vibrations below 60 cm^-1 counted as 60): 510.4 J/(mol K)
Rotational constants (GHz): 0.828, 0.427, 0.349